Computed proton affinities of CN1CCNC1 (gas phase, 298.15 K, ±1.8 kJ/mol)

ion formed: atom | proton affinity (kJ/mol)
C[NH+]1CCNC1: N | 954
CN1CC[NH2+]C1: N | 940